Conformers, calculated (gas phase, atoms numbered as in the SMILES, hydrogens last, ±0.1 kcal/mol)

C/C(=C/Cc1ccccc1)P(C)C:

conformer	shape	relative energy (kcal/mol)
1	C2-C3-C4-C5 104°; C3-C4-C5-C6 -98°; C1-C2-P11-C12 -33°	0.00
2	C2-C3-C4-C5 -109°; C3-C4-C5-C6 83°; C1-C2-P11-C12 -61°	0.03
3	C2-C3-C4-C5 -92°; C3-C4-C5-C6 -67°; C1-C2-P11-C12 28°	0.14
4	C2-C3-C4-C5 -117°; C3-C4-C5-C6 -108°; C1-C2-P11-C12 -36°	0.16
5	C2-C3-C4-C5 -115°; C3-C4-C5-C6 -100°; C1-C2-P11-C12 -47°	0.18

C/C(=C/Cc1ccccc1)[S@@](C)=O:

conformer	shape	relative energy (kcal/mol)
1	C2-C3-C4-C5 -96°; C3-C4-C5-C6 105°; C1-C2-S11-C12 -77°	0.00
2	C2-C3-C4-C5 -89°; C3-C4-C5-C6 -61°; C1-C2-S11-C12 -81°	0.00
3	C2-C3-C4-C5 130°; C3-C4-C5-C6 114°; C1-C2-S11-C12 -84°	0.22
4	C2-C3-C4-C5 124°; C3-C4-C5-C6 103°; C1-C2-S11-C12 -81°	0.22
5	C2-C3-C4-C5 95°; C3-C4-C5-C6 79°; C1-C2-S11-C12 77°	1.16

C/C(=C\Cc1ccccc1)[S@@](C)=O:

conformer	shape	relative energy (kcal/mol)
1	C2-C3-C4-C5 120°; C3-C4-C5-C6 141°; C1-C2-S11-C12 68°	0.00
2	C2-C3-C4-C5 -94°; C3-C4-C5-C6 -72°; C1-C2-S11-C12 68°	0.06
3	C2-C3-C4-C5 121°; C3-C4-C5-C6 98°; C1-C2-S11-C12 68°	0.14
4	C2-C3-C4-C5 -67°; C3-C4-C5-C6 -43°; C1-C2-S11-C12 67°	0.23
5	C2-C3-C4-C5 90°; C3-C4-C5-C6 53°; C1-C2-S11-C12 68°	0.55